Isomers (computed, isolated molecules, 298.15 K):

C15H18N4O2Si (±1.3 kJ/mol)

| isomer | ΔH relative to the lowest isomer listed (kJ/mol) |
| --- | --- |
| CC(=O)C[Si@](C)(C#Cc1ncco1)C[C@H](C)c1ncncn1 | 0.0 |
| CC(=O)C[Si@](C)(C#Cc1ncco1)C[C@@H](C)c1ncncn1 | 2.3 |

C12H14ClN7O2S2 (±1.4 kJ/mol)

| isomer | ΔH relative to the lowest isomer listed (kJ/mol) |
| --- | --- |
| O=C(O/C(=N\c1nc[nH]n1)c1nsc(Cl)c1S)[C@H]1CCNCCN1 | 0.0 |
| O=C(O/C(=N/c1nc[nH]n1)c1nsc(Cl)c1S)[C@H]1CCNCCN1 | 21.0 |

C15H17N (±1.1 kJ/mol)

| isomer | ΔH relative to the lowest isomer listed (kJ/mol) |
| --- | --- |
| C=C[C@H](Cc1ccccc1)C[C@H](C#N)C=C | 0.0 |
| C=C[C@H](Cc1ccccc1)C[C@@H](C#N)C=C | 3.0 |

C13H20F4O2 (±1.2 kJ/mol)

| isomer | ΔH relative to the lowest isomer listed (kJ/mol) |
| --- | --- |
| C[C@H]1OCC[C@H](C(F)(F)F)[C@H]1[C@@H](O)[C@H]1CC[C@H](F)C1 | 0.0 |
| C[C@H]1OCC[C@H](C(F)(F)F)[C@H]1[C@@H](O)[C@H]1CC[C@@H](F)C1 | 2.1 |
| C[C@H]1OCC[C@H](C(F)(F)F)[C@@H]1[C@H](O)[C@@H]1CC[C@H](F)C1 | 9.0 |
| C[C@H]1OCC[C@H](C(F)(F)F)[C@@H]1[C@@H](O)[C@H]1CC[C@@H](F)C1 | 15.8 |

C5H10N2O2 (±1.7 kJ/mol)

| isomer | ΔH relative to the lowest isomer listed (kJ/mol) |
| --- | --- |
| C=C[C@](N)(O)CC(N)=O | 0.0 |
| N#CCC[C@](N)(O)CO | 31.3 |
| N#CC[C@](N)(O)CCO | 37.7 |
| CO[C@](N)(O)CCC#N | 46.9 |
| N#CC[C@H](O)[C@H](O)CN | 54.8 |
| N#C[C@](N)(O)CCCO | 56.6 |
| CN(C)C(O)(O)CC#N | 62.0 |
| CO[C@](O)(CN)CC#N | 65.7 |
| N#C[C@](O)(CN)CCO | 69.3 |
| CO[C@](O)(C#N)CCN | 87.5 |
| COCC[C@](N)(O)C#N | 96.9 |
| COC[C@](O)(C#N)CN | 118.1 |

C10H17Br (±0.9 kJ/mol)

| isomer | ΔH relative to the lowest isomer listed (kJ/mol) |
| --- | --- |
| Br[C@@H]1CC[C@@H](C2CCC2)CC1 | 0.0 |
| Br[C@@H]1CC[C@H](C2CCC2)CC1 | 1.1 |

C17H29NO3 (±1.3 kJ/mol)

| isomer | ΔH relative to the lowest isomer listed (kJ/mol) |
| --- | --- |
| C[C@H]([C@H]1OCC[C@H]2CCCC[C@@H]2O1)N1CC[C@@H]2OCC[C@@H]21 | 0.0 |
| C[C@H]([C@H]1OCC[C@@H]2CCCC[C@@H]2O1)N1CC[C@H]2OCC[C@H]21 | 27.6 |
| C[C@H]([C@H]1OCC[C@H]2CCCC[C@@H]2O1)N1CC[C@@H]2OCC[C@H]21 | 50.3 |
| C[C@H]([C@H]1OCC[C@@H]2CCCC[C@@H]2O1)N1CC[C@@H]2OCC[C@H]21 | 72.2 |

C14H17NO2 (±3 kJ/mol)

| isomer | ΔH relative to the lowest isomer listed (kJ/mol) |
| --- | --- |
| CC(=O)Oc1ccc2c(C(C)(C)C)c[nH]c2c1 | 0.0 |
| CC(=O)C[C@H]1CC[C@H](c2ccc(N)cc2)C1=O | 32.6 |
| O=C(N[C@H]1CCCCO1)c1ccc2c(c1)CC2 | 126.7 |
| C=CC[C@H](C=C)OC(=O)Cc1ccc(N)cc1 | 134.4 |
| C=C[C@H](Cc1ccccc1)N/C=C\OC(C)=O | 152.4 |
| C#CCCN(C)C(=O)Cc1ccc(OC)cc1 | 252.5 |